Bond lengths and angles, calculated (gas phase, atoms numbered as in the SMILES, hydrogens last)

**CC(=O)c1cc([SiH3])[nH]n1**

| bond | length (Å) |
| --- | --- |
| C1-C2 | 1.503 |
| C2=O3 | 1.215 |
| C2-C4 | 1.480 |
| C4:C5 | 1.408 |
| C5:C6 | 1.382 |
| C6-Si7 | 1.858 |
| C6:N8 | 1.367 |
| N8:N9 | 1.331 |
| N9:C4 | 1.336 |
| C1-H10 | 1.089 |
| C1-H11 | 1.085 |
| C1-H12 | 1.089 |
| C5-H13 | 1.075 |
| Si7-H14 | 1.472 |
| Si7-H15 | 1.472 |
| Si7-H16 | 1.477 |
| N8-H17 | 1.004 |

| angle | value (degrees) |
| --- | --- |
| C1-C2-O3 | 122.8 |
| C1-C2-C4 | 117.4 |
| O3-C2-C4 | 119.8 |
| C2-C4-C5 | 127.4 |
| C2-C4-N9 | 121.2 |
| C5-C4-N9 | 111.4 |
| C4-C5-C6 | 105.5 |
| C5-C6-Si7 | 132.4 |
| C5-C6-N8 | 104.7 |
| Si7-C6-N8 | 122.9 |
| C6-N8-N9 | 114.3 |
| N8-N9-C4 | 104.2 |

**CC(C)[C@@H]1CNC[C@@H](CSc2nncnc2OC(F)(F)F)C1**

| bond | length (Å) |
| --- | --- |
| C1-C2 | 1.527 |
| C2-C3 | 1.526 |
| C2-C4 | 1.538 |
| C4-C5 | 1.529 |
| C5-N6 | 1.460 |
| N6-C7 | 1.457 |
| C7-C8 | 1.525 |
| C8-C9 | 1.524 |
| C9-S10 | 1.816 |
| S10-C11 | 1.740 |
| C11:N12 | 1.320 |
| N12:N13 | 1.348 |
| N13:C14 | 1.312 |
| C14:N15 | 1.353 |
| N15:C16 | 1.292 |
| C16-O17 | 1.360 |
| O17-C18 | 1.372 |
| C18-F19 | 1.319 |
| C18-F20 | 1.321 |
| C18-F21 | 1.321 |
| C8-C22 | 1.528 |
| C22-C4 | 1.534 |
| C16:C11 | 1.420 |
| C1-H23 | 1.092 |
| C1-H24 | 1.090 |
| C1-H25 | 1.088 |
| C2-H26 | 1.092 |
| C3-H27 | 1.093 |
| C3-H28 | 1.089 |
| C3-H29 | 1.090 |
| C4-H30 | 1.096 |
| C5-H31 | 1.102 |
| C5-H32 | 1.088 |
| N6-H33 | 1.010 |
| C7-H34 | 1.091 |
| C7-H35 | 1.102 |
| C8-H36 | 1.094 |
| C9-H37 | 1.089 |
| C9-H38 | 1.089 |
| C14-H39 | 1.079 |
| C22-H40 | 1.090 |
| C22-H41 | 1.095 |

| angle | value (degrees) |
| --- | --- |
| C1-C2-C3 | 109.2 |
| C1-C2-C4 | 110.8 |
| C3-C2-C4 | 111.9 |
| C2-C4-C5 | 112.5 |
| C2-C4-C22 | 114.2 |
| C5-C4-C22 | 107.2 |
| C4-C5-N6 | 109.7 |
| C5-N6-C7 | 111.2 |
| N6-C7-C8 | 109.1 |
| C7-C8-C9 | 112.8 |
| C7-C8-C22 | 109.5 |
| C9-C8-C22 | 113.1 |
| C8-C9-S10 | 111.1 |
| C9-S10-C11 | 99.5 |

**C1C[C@@H](/N=N/c2nnsn2)S1**

| bond | length (Å) |
| --- | --- |
| C1-C2 | 1.536 |
| C2-C3 | 1.534 |
| C3-N4 | 1.457 |
| N4=N5 | 1.246 |
| N5-C6 | 1.417 |
| C6:N7 | 1.366 |
| N7:N8 | 1.292 |
| N8:S9 | 1.660 |
| S9:N10 | 1.612 |
| C3-S11 | 1.828 |
| S11-C1 | 1.837 |
| N10:C6 | 1.317 |
| C1-H12 | 1.086 |
| C1-H13 | 1.085 |
| C2-H14 | 1.087 |
| C2-H15 | 1.089 |
| C3-H16 | 1.088 |

| angle | value (degrees) |
| --- | --- |
| C2-C1-S11 | 90.7 |
| C1-C2-C3 | 96.3 |
| C2-C3-N4 | 110.4 |
| C2-C3-S11 | 91.1 |
| N4-C3-S11 | 108.3 |
| C3-N4-N5 | 111.7 |
| N4-N5-C6 | 112.5 |
| N5-C6-N7 | 117.0 |
| N5-C6-N10 | 124.9 |
| N7-C6-N10 | 118.1 |
| C6-N7-N8 | 110.9 |
| N7-N8-S9 | 108.8 |
| N8-S9-N10 | 96.9 |
| S9-N10-C6 | 105.3 |